# Reaction energies, calculated (isolated molecules, 298.15 K, ±0.03 eV)

| reaction | type | heat of reaction (eV) | Gibbs energy of reaction (eV) |
| --- | --- | --- | --- |
| CS(=O)(=O)C1(O)CC1c1ccccc1 → CS(=O)(=O)C1=CC1c1ccccc1 + water (O) | reverse of the addition of water to the C=C bond | 1.736 | 1.214 |
| CS(=O)(=O)C1C(Cl)C1c1ccccc1 → CS(=O)(=O)C1=CC1c1ccccc1 + hydrogen chloride (Cl) | reverse of the addition of hydrogen chloride to the C=C bond | 1.751 | 1.256 |
| CS(=O)(=O)C1C(O)C1c1ccccc1 → CS(=O)(=O)C1=CC1c1ccccc1 + water (O) | reverse of the addition of water to the C=C bond | 1.680 | 1.142 |
| CS(=O)(=O)C1=CC1c1cccc([N+](=O)[O-])c1 + water (O) → CS(=O)(=O)C1=CC1c1ccccc1 + nitric acid (O[N+](=O)[O-]) | reverse of the nitration of the aromatic ring with nitric acid | 1.319 | 1.245 |
| CS(=O)(=O)C1=CC1c1ccccc1[N+](=O)[O-] + water (O) → CS(=O)(=O)C1=CC1c1ccccc1 + nitric acid (O[N+](=O)[O-]) | reverse of the nitration of the aromatic ring with nitric acid | 1.205 | 1.122 |
| CS(=O)(=O)C1(Br)C(Br)C1c1ccccc1 → CS(=O)(=O)C1=CC1c1ccccc1 + bromine (BrBr) | reverse of the addition of bromine to the C=C bond | 2.068 | 1.519 |
| CS(=O)(=O)C1=CC1(Cl)c1ccccc1 + hydrogen chloride (Cl) → CS(=O)(=O)C1=CC1c1ccccc1 + chlorine (ClCl) | reverse of the chlorination of a saturated carbon | 1.341 | 1.308 |
| CS(=O)(=O)C1C(Br)C1c1ccccc1 → CS(=O)(=O)C1=CC1c1ccccc1 + hydrogen bromide (Br) | reverse of the addition of hydrogen bromide to the C=C bond | 1.837 | 1.337 |
| CS(=O)(=O)C1C(Br)C1Br → CS(=O)(=O)C1C=C1 + bromine (BrBr) | reverse of the addition of bromine to the C=C bond | 1.929 | 1.415 |
| O=S(=O)(CCl)C1C=C1 + hydrogen chloride (Cl) → CS(=O)(=O)C1C=C1 + chlorine (ClCl) | reverse of the chlorination of a saturated carbon | 1.005 | 0.981 |
| methylsulfonylcyclopropane (CS(=O)(=O)C1CC1) → CS(=O)(=O)C1C=C1 + hydrogen ([H][H]) | reverse of the hydrogenation of the C=C bond | 2.354 | 1.942 |
| CS(=O)(=O)C1CC1Cl → CS(=O)(=O)C1C=C1 + hydrogen chloride (Cl) | reverse of the addition of hydrogen chloride to the C=C bond | 1.593 | 1.106 |
| CS(=O)(=O)C1CC1O → CS(=O)(=O)C1C=C1 + water (O) | reverse of the addition of water to the C=C bond | 1.490 | 0.946 |
| CS(=O)(=O)C1CC1Br → CS(=O)(=O)C1C=C1 + hydrogen bromide (Br) | reverse of the addition of hydrogen bromide to the C=C bond | 1.670 | 1.183 |
| CS(=O)(=O)C1(Cl)C=C1 + hydrogen chloride (Cl) → CS(=O)(=O)C1C=C1 + chlorine (ClCl) | reverse of the chlorination of a saturated carbon | 1.273 | 1.238 |
| CS(=O)(=O)C1C(O)C1c1cccs1 → CS(=O)(=O)C1C=C1c1cccs1 + water (O) | reverse of the addition of water to the C=C bond | 1.176 | 0.643 |
| CS(=O)(=O)C1CC1(O)c1cccs1 → CS(=O)(=O)C1C=C1c1cccs1 + water (O) | reverse of the addition of water to the C=C bond | 1.256 | 0.710 |
| CS(=O)(=O)C1C=C1c1ccc(Cl)s1 + hydrogen chloride (Cl) → CS(=O)(=O)C1C=C1c1cccs1 + chlorine (ClCl) | reverse of the chlorination of the aromatic ring | 1.093 | 1.067 |
| CS(=O)(=O)C1C=C1c1ccc([N+](=O)[O-])s1 + water (O) → CS(=O)(=O)C1C=C1c1cccs1 + nitric acid (O[N+](=O)[O-]) | reverse of the nitration of the aromatic ring with nitric acid | 1.031 | 0.961 |
| O=S(=O)(CCl)C1C=C1c1cccs1 + hydrogen chloride (Cl) → CS(=O)(=O)C1C=C1c1cccs1 + chlorine (ClCl) | reverse of the chlorination of a saturated carbon | 1.003 | 0.971 |
| CS(=O)(=O)C1C(Br)C1(Br)c1cccs1 → CS(=O)(=O)C1C=C1c1cccs1 + bromine (BrBr) | reverse of the addition of bromine to the C=C bond | 1.564 | 1.037 |
| CS(=O)(=O)C1C=C1c1cc(Cl)cs1 + hydrogen chloride (Cl) → CS(=O)(=O)C1C=C1c1cccs1 + chlorine (ClCl) | reverse of the chlorination of the aromatic ring | 1.160 | 1.131 |
| CS(=O)(=O)C1(Cl)C=C1c1cccs1 + hydrogen chloride (Cl) → CS(=O)(=O)C1C=C1c1cccs1 + chlorine (ClCl) | reverse of the chlorination of a saturated carbon | 1.303 | 1.275 |
| CS(=O)C1(Br)CC1 → CS(=O)C1=CC1 + hydrogen bromide (Br) | reverse of the addition of hydrogen bromide to the C=C bond | 1.914 | 1.395 |
| CS(=O)C1(Cl)CC1 → CS(=O)C1=CC1 + hydrogen chloride (Cl) | reverse of the addition of hydrogen chloride to the C=C bond | 1.830 | 1.313 |
| CS(=O)C1CC1Br → CS(=O)C1=CC1 + hydrogen bromide (Br) | reverse of the addition of hydrogen bromide to the C=C bond | 1.878 | 1.374 |
| CS(=O)C1CC1O → CS(=O)C1=CC1 + water (O) | reverse of the addition of water to the C=C bond | 1.708 | 1.135 |
| CS(=O)C1(Br)CC1Br → CS(=O)C1=CC1 + bromine (BrBr) | reverse of the addition of bromine to the C=C bond | 2.229 | 1.692 |
| CS(=O)C1(O)CC1 → CS(=O)C1=CC1 + water (O) | reverse of the addition of water to the C=C bond | 1.756 | 1.215 |
| CS(=O)C1=CC1Cl + hydrogen chloride (Cl) → CS(=O)C1=CC1 + chlorine (ClCl) | reverse of the chlorination of a saturated carbon | 1.386 | 1.365 |
| CS(=O)C1CC1Cl → CS(=O)C1=CC1 + hydrogen chloride (Cl) | reverse of the addition of hydrogen chloride to the C=C bond | 1.797 | 1.295 |
| CS(=O)C1(Cl)CC1C(F)F → CS(=O)C1=CC1C(F)F + hydrogen chloride (Cl) | reverse of the addition of hydrogen chloride to the C=C bond | 1.709 | 1.198 |
| O=S(CCl)C1=CC1C(F)F + hydrogen chloride (Cl) → CS(=O)C1=CC1C(F)F + chlorine (ClCl) | reverse of the chlorination of a saturated carbon | 1.021 | 0.991 |
| CS(=O)C1C(Br)C1C(F)F → CS(=O)C1=CC1C(F)F + hydrogen bromide (Br) | reverse of the addition of hydrogen bromide to the C=C bond | 1.743 | 1.240 |
| CS(=O)C1C(Cl)C1C(F)F → CS(=O)C1=CC1C(F)F + hydrogen chloride (Cl) | reverse of the addition of hydrogen chloride to the C=C bond | 1.639 | 1.140 |
| CS(=O)C1=CC1(Cl)C(F)F + hydrogen chloride (Cl) → CS(=O)C1=CC1C(F)F + chlorine (ClCl) | reverse of the chlorination of a saturated carbon | 1.325 | 1.292 |
| CS(=O)C1CC1C(F)F → CS(=O)C1=CC1C(F)F + hydrogen ([H][H]) | reverse of the hydrogenation of the C=C bond | 2.503 | 2.080 |
| CS(=O)C1(Br)CC1C(F)F → CS(=O)C1=CC1C(F)F + hydrogen bromide (Br) | reverse of the addition of hydrogen bromide to the C=C bond | 1.796 | 1.283 |
| CS(=O)C1C(O)C1C(F)F → CS(=O)C1=CC1C(F)F + water (O) | reverse of the addition of water to the C=C bond | 1.487 | 0.922 |
| CS(=O)C1C(Br)C1(Br)C(F)(F)F → CS(=O)C1C=C1C(F)(F)F + bromine (BrBr) | reverse of the addition of bromine to the C=C bond | 1.878 | 1.340 |
| CC1=CC1S(C)=O + fluoroform (FC(F)F) → CS(=O)C1C=C1C(F)(F)F + methane (C) | reverse of the exchange of groups with methane | 0.076 | 0.161 |
| O=S(CCl)C1C=C1C(F)(F)F + hydrogen chloride (Cl) → CS(=O)C1C=C1C(F)(F)F + chlorine (ClCl) | reverse of the chlorination of a saturated carbon | 1.052 | 1.031 |
| CS(=O)C1C(O)C1C(F)(F)F → CS(=O)C1C=C1C(F)(F)F + water (O) | reverse of the addition of water to the C=C bond | 1.705 | 1.159 |
| CS(=O)C1CC1(Cl)C(F)(F)F → CS(=O)C1C=C1C(F)(F)F + hydrogen chloride (Cl) | reverse of the addition of hydrogen chloride to the C=C bond | 1.584 | 1.075 |
| CS(=O)C1C(Cl)C1C(F)(F)F → CS(=O)C1C=C1C(F)(F)F + hydrogen chloride (Cl) | reverse of the addition of hydrogen chloride to the C=C bond | 1.668 | 1.168 |
| CS(=O)C1CC1(Br)C(F)(F)F → CS(=O)C1C=C1C(F)(F)F + hydrogen bromide (Br) | reverse of the addition of hydrogen bromide to the C=C bond | 1.661 | 1.149 |
| CS(=O)C1CC1C(F)(F)F → CS(=O)C1C=C1C(F)(F)F + hydrogen ([H][H]) | reverse of the hydrogenation of the C=C bond | 2.596 | 2.180 |